Conformers, calculated (isolated molecules, atoms numbered as in the SMILES, hydrogens last, machine-learned potential, ±0.1 kcal/mol):

CCO[C@H]1CCC[C@](N(NC(N)=O)C(F)F)(P(C)C)[C@H]1NC(C)=O

conformer	shape	energy above the lowest (kcal/mol)
1	C1-C2-O3-C4 -178°; C2-O3-C4-C5 71°; C7-C8-N9-N10 51°; C8-N9-N10-C11 -108°; N9-N10-C11-N12 -4°; hydrogen bond N10-H···O3 1.92 Å	0.00
2	C1-C2-O3-C4 176°; C2-O3-C4-C5 157°; C7-C8-N9-N10 -11°; C8-N9-N10-C11 92°; N9-N10-C11-N12 167°; O3 on C4 equatorial; N9 on C8 equatorial; P17 on C8 axial; N21 on C20 axial; hydrogen bond N21-H···O13 2.05 Å	6.12
3	C1-C2-O3-C4 -77°; C2-O3-C4-C5 158°; C7-C8-N9-N10 -12°; C8-N9-N10-C11 -114°; N9-N10-C11-N12 -165°; O3 on C4 equatorial; N9 on C8 equatorial; P17 on C8 axial; N21 on C20 axial	7.32
4	C1-C2-O3-C4 82°; C2-O3-C4-C5 82°; C7-C8-N9-N10 163°; C8-N9-N10-C11 127°; N9-N10-C11-N12 178°; hydrogen bond N10-H···O24 1.77 Å	8.15
5	C1-C2-O3-C4 175°; C2-O3-C4-C5 70°; C7-C8-N9-N10 -178°; C8-N9-N10-C11 -135°; N9-N10-C11-N12 171°	9.53

CCO[C@H]1CCC[C@@](N(NC(N)=O)C(F)F)(P(C)C)[C@H]1NC(C)=O

conformer	shape	energy above the lowest (kcal/mol)
1	C1-C2-O3-C4 -83°; C2-O3-C4-C5 153°; C7-C8-N9-N10 -167°; C8-N9-N10-C11 125°; N9-N10-C11-N12 168°; O3 on C4 equatorial; N9 on C8 axial; P17 on C8 equatorial; N21 on C20 axial	0.00
2	C1-C2-O3-C4 178°; C2-O3-C4-C5 83°; C7-C8-N9-N10 48°; C8-N9-N10-C11 -115°; N9-N10-C11-N12 -161°; O3 on C4 axial; N9 on C8 equatorial; P17 on C8 axial; N21 on C20 equatorial	3.78
3	C1-C2-O3-C4 175°; C2-O3-C4-C5 154°; C7-C8-N9-N10 -156°; C8-N9-N10-C11 -110°; N9-N10-C11-N12 -169°; O3 on C4 equatorial; N9 on C8 axial; P17 on C8 equatorial; N21 on C20 axial	4.99
4	C1-C2-O3-C4 -70°; C2-O3-C4-C5 103°; C7-C8-N9-N10 -39°; C8-N9-N10-C11 115°; N9-N10-C11-N12 163°	5.14
5	C1-C2-O3-C4 -71°; C2-O3-C4-C5 106°; C7-C8-N9-N10 -25°; C8-N9-N10-C11 124°; N9-N10-C11-N12 -14°	5.54